Bond dissociation enthalpies, computed (isolated molecules, 298.15 K, ±0.5 kcal/mol)

NC1=CC1C1CC1:

| bond | radicals formed | bond dissociation enthalpy (kcal/mol) |
| --- | --- | --- |
| C-N | [NH2] + [C]1=CC1C1CC1 | 100.2 |
| C-C | NC1=C[CH]1 + [CH]1CC1 | 94.4 |
| N-H | [NH]C1=CC1C1CC1 + [H] | 87.8 |
| C-H | NC1=[C]C1C1CC1 + [H] | 109.3 |
| C-H | NC1=C[C]1C1CC1 + [H] | 94.4 |
| C-H | NC1=CC1[C]1CC1 + [H] | 103.5 |
| C-H | NC1=CC1C1[CH]C1 + [H] | 108.3 |

CP(C)c1ncon1:

| bond | radicals formed | bond dissociation enthalpy (kcal/mol) |
| --- | --- | --- |
| C-P | [CH3] + C[P]c1ncon1 | 72.6 |
| C-P | C[P]C + [c]1ncon1 | 93.8 |
| C-H | [CH2]P(C)c1ncon1 + [H] | 98.7 |
| C-H | CP(C)c1n[c]on1 + [H] | 118.5 |

CCC=CCN(C)C:

| bond | radicals formed | bond dissociation enthalpy (kcal/mol) |
| --- | --- | --- |
| C-C | [CH3] + [CH2]C=CCN(C)C | 75.1 |
| C-C | [CH2]C + [CH]=CCN(C)C | 100.6 |
| C-C | [CH]=CCC + [CH2]N(C)C | 93.4 |
| C-N | [CH2]C=CCC + C[N]C | 65.2 |
| C-N | CCC=CC[N]C + [CH3] | 79.4 |
| C-H | [CH2]CC=CCN(C)C + [H] | 101.7 |
| C-H | C[CH]C=CCN(C)C + [H] | 85.7 |
| C-H | CC[C]=CCN(C)C + [H] | 108.4 |
| C-H | CCC=[C]CN(C)C + [H] | 109.4 |
| C-H | CCC=C[CH]N(C)C + [H] | 80.2 |
| C-H | [CH2]N(C)CC=CCC + [H] | 92.5 |

O=C(Cc1ccco1)CC(O)CCl:

| bond | radicals formed | bond dissociation enthalpy (kcal/mol) |
| --- | --- | --- |
| C-C | O=[C]CC(O)CCl + [CH2]c1ccco1 | 69.8 |
| C-C | [CH2]C(=O)CC(O)CCl + [c]1ccco1 | 105.6 |
| C-C | O=[C]Cc1ccco1 + [CH2]C(O)CCl | 87.1 |
| C-C | [CH2]C(=O)Cc1ccco1 + O[CH]CCl | 81.4 |
| C-O | O=C(C[CH]CCl)Cc1ccco1 + [OH] | 96.8 |
| C-C | O=C(C[CH]O)Cc1ccco1 + [CH2]Cl | 85.4 |
| C-Cl | [CH2]C(O)CC(=O)Cc1ccco1 + [Cl] | 86.9 |
| C-H | O=C([CH]c1ccco1)CC(O)CCl + [H] | 80.1 |
| C-H | O=C(Cc1[c]cco1)CC(O)CCl + [H] | 120.2 |
| C-H | O=C(Cc1c[c]co1)CC(O)CCl + [H] | 120.1 |
| C-H | O=C(Cc1cc[c]o1)CC(O)CCl + [H] | 120.1 |
| C-H | O=C([CH]C(O)CCl)Cc1ccco1 + [H] | 94.2 |
| C-H | O=C(C[C](O)CCl)Cc1ccco1 + [H] | 91.4 |
| O-H | [O]C(CCl)CC(=O)Cc1ccco1 + [H] | 108.6 |
| C-H | O=C(Cc1ccco1)CC(O)[CH]Cl + [H] | 98.8 |